Relaxed molecules, calculated positions (Å). Atoms in no particular order

atom x y z
C1 0.730 0.457 1.810
C2 3.267 -1.770 0.392
H3 -2.848 -1.033 -1.689
H4 0.766 0.160 2.856
S5 -2.754 1.372 -1.716
C6 -0.855 1.232 0.294
H7 -0.280 1.994 -1.306
O8 2.623 -0.727 1.135
H9 -2.811 0.420 0.487
C10 1.298 -0.661 0.963
H11 2.870 -2.740 0.681
C12 -2.234 -0.288 -2.190
N13 0.099 1.621 -0.439
H14 1.327 1.354 1.660
H15 3.109 -1.620 -0.672
H16 -1.187 -0.447 -1.944
O17 -0.630 0.678 1.508
H18 -2.755 2.178 0.499
C19 -2.339 1.287 0.028
O20 0.661 -1.404 0.267
H21 -2.373 -0.370 -3.265
H22 4.319 -1.694 0.639

SMILES: COC(=O)COC(=N)CSC

atom x y z
C1 -1.582 -0.488 1.030
H2 -1.881 -0.903 1.993
H3 -0.645 -1.032 -2.609
H4 -2.388 -0.693 0.324
H5 0.516 -0.956 1.230
C6 0.059 -0.799 -0.846
H7 3.077 0.340 -0.581
C8 -1.410 0.957 1.166
H9 2.027 1.748 -0.520
H10 1.864 0.492 0.691
H11 -0.465 -2.262 0.571
H12 -1.092 3.191 1.373
C13 1.067 -0.020 -1.245
C14 -0.300 -1.184 0.549
C15 -1.235 2.144 1.278
H16 1.171 0.150 -2.313
C17 2.059 0.670 -0.362
O18 -0.840 -1.357 -1.727

SMILES: C#CCC/C(O)=C\C